**Computed conformers of CC(=O)C[C@H](Br)CNC(C)=O (gas phase, atoms numbered as in the SMILES, hydrogens last, ±0.4 kJ/mol)**

| conformer | shape | relative energy (kJ/mol) |
| --- | --- | --- |
| 1 | C1-C2-C4-C5 -161°; C2-C4-C5-Br6 -170°; C4-C5-C7-N8 61°; C5-C7-N8-C9 -92°; C7-N8-C9-C10 -179° | 0.0 |
| 2 | C1-C2-C4-C5 160°; C2-C4-C5-Br6 -73°; C4-C5-C7-N8 58°; C5-C7-N8-C9 -94°; C7-N8-C9-C10 179° | 9.2 |
| 3 | C1-C2-C4-C5 158°; C2-C4-C5-Br6 -73°; C4-C5-C7-N8 58°; C5-C7-N8-C9 -94°; C7-N8-C9-C10 177° | 9.3 |
| 4 | C1-C2-C4-C5 -111°; C2-C4-C5-Br6 70°; C4-C5-C7-N8 -51°; C5-C7-N8-C9 -75°; C7-N8-C9-C10 176° | 9.5 |
| 5 | C1-C2-C4-C5 -156°; C2-C4-C5-Br6 62°; C4-C5-C7-N8 -168°; C5-C7-N8-C9 73°; C7-N8-C9-C10 -177° | 15.3 |